Tautomeric equilibria (calculated, gas phase, 298.15 K, ±1.5 kJ/mol):

tautomer A,tautomer B,ΔH (A to B) (kJ/mol),ΔG (A to B) (kJ/mol)
[O-][N+](O)=CC=NCF,O=[N+]([O-])CC=NCF,-19.7,-25.0
O=[N+]([O-])C=CNCF,O=[N+]([O-])CC=NCF,24.8,22.1
[O-][N+](O)=C=CNCF,O=[N+]([O-])CC=NCF,-164.6,-161.1